Binding of pairs of molecules, calculated (gas phase, best geometry found, against the relaxed molecules far apart, ±0.004 eV)

pair: interaction energy (eV)
N#N with N#N: -0.013
N[C@@H]1N[C@@H]1CO with C#C: -0.096
C#C[C@@H](Br)CC with N: -0.167
C=C[C@@H](O)C#N with FC(F)F: -0.173
CC(=N)OCBr with CS: -0.186
Nc1ccccc1 with c1ccc2ccccc2c1: -0.226